## Reaction enthalpies from bond strengths (computed, isolated molecules, 298.15 K, bond dissociation enthalpies in kJ/mol, machine-learned potential, ±2 kJ/mol)

Cc1ccncc1N + OO -> Cc1ccncc1O + NO
Broken: C-N in Cc1ccncc1N 437, O-O in OO 210
Formed: C-O in Cc1ccncc1O 467, N-O in NO 266
ΔH = 647 - 733 = -86 kJ/mol